## Bonds broken and formed (calculated, isolated molecules, 298.15 K, bond dissociation enthalpies in kcal/mol, ±0.5 kcal/mol)

NC(=O)C1CCC1 + F -> FC1CCC1 + NC=O
Broken: C-C in NC(=O)C1CCC1 88.2, F-H in F 136.3
Formed: C-F in FC1CCC1 116.7, C-H in NC=O 93.8
ΔH = 224.5 - 210.5 = 14.0 kcal/mol